Tautomers, calculated (gas phase, 298.15 K, ±0.4 to 0.9 kcal/mol)

| tautomer A | tautomer B | ΔH (A to B) (kcal/mol) | ΔG (A to B) (kcal/mol) |
| --- | --- | --- | --- |
| CC(C)CC(=O)C1=CC=CC(=S)C1 | CC(C)CC(=O)c1cccc(S)c1 | -24.0 | -23.9 |
| CC(C)C=C(O)c1cccc(S)c1 | CC(C)CC(=O)c1cccc(S)c1 | -11.3 | -10.8 |
| CC(C)C=C(O)C1=CC=CC(=S)C1 | CC(C)CC(=O)c1cccc(S)c1 | -35.2 | -34.8 |
| CSC1=C(C#N)C=CNC1=Cc1cnsc1C(F)(F)F | CSc1c(C#N)ccnc1Cc1cnsc1C(F)(F)F | -16.3 | -15.5 |
| CN(CBr)C(O)=CBr | CN(CBr)C(=O)CBr | -17.4 | -18.0 |
| C=C(O)Oc1cccc2cc(C(C)(C)C)[nH]c12 | CC(=O)Oc1cccc2cc(C(C)(C)C)[nH]c12 | -24.4 | -24.7 |
| CC(C)C=C(O)NCS(C)(=O)=O | CC(C)CC(=O)NCS(C)(=O)=O | -26.1 | -26.2 |
| CC(C)CC(O)=NCS(C)(=O)=O | CC(C)CC(=O)NCS(C)(=O)=O | -11.9 | -12.5 |
| C=C(O)c1cc([N+](=O)[O-])nc(C=O)n1 | CC(=O)c1cc([N+](=O)[O-])nc(C=O)n1 | -6.4 | -7.2 |
| FC(F)(F)c1ccc2ccc(=S)cc-2[nH]1 | FC(F)(F)c1ccc2ccc(S)cc2n1 | -18.0 | -18.2 |
| FC(F)(F)c1ccc2c(n1)CC(=S)C=C2 | FC(F)(F)c1ccc2ccc(S)cc2n1 | -15.7 | -15.7 |
| C#CCN(C)C(O)=CCC | C#CCN(C)C(=O)CCC | -23.4 | -23.7 |
| CC(O)=NC1NC1c1ccc(F)cc1 | CC(=O)NC1NC1c1ccc(F)cc1 | -8.1 | -9.6 |
| C=C(O)NC1NC1c1ccc(F)cc1 | CC(=O)NC1NC1c1ccc(F)cc1 | -22.6 | -24.0 |
| COc1ccc(C(=N)O)nn1 | COc1ccc(C(N)=O)nn1 | -14.4 | -14.7 |
| N=C(O)c1ccc(F)cc1CCO | NC(=O)c1ccc(F)cc1CCO | -14.0 | -13.8 |
| NC(=C(O)OCS)C(F)(F)F | NC(C(=O)OCS)C(F)(F)F | -20.5 | -20.6 |
| N=C(C(O)OCS)C(F)(F)F | NC(C(=O)OCS)C(F)(F)F | -23.2 | -23.3 |